Conformers (calculated, gas phase, atoms numbered as in the SMILES, hydrogens last, ±0.1 kcal/mol):

CS[C@]1(NC(=O)O)CC[C@@](Br)([C@@H](O)CN)C1:

| conformer | shape | ΔE (kcal/mol) |
| --- | --- | --- |
| 1 | C1-S2-C3-N4 -60°; S2-C3-N4-C5 -68°; C3-N4-C5-O6 -171°; N4-C5-O7-H21 177°; C9-C10-C12-O13 64°; hydrogen bond N4-H···O13 2.10 Å; hydrogen bond O13-H···N15 2.02 Å | 0.00 |
| 2 | C1-S2-C3-N4 59°; S2-C3-N4-C5 -91°; C3-N4-C5-O6 -11°; N4-C5-O7-H21 177°; C9-C10-C12-O13 55°; hydrogen bond O13-H···N15 2.06 Å | 1.15 |
| 3 | C1-S2-C3-N4 68°; S2-C3-N4-C5 179°; C3-N4-C5-O6 7°; N4-C5-O7-H21 -179°; C9-C10-C12-O13 -61° | 1.18 |
| 4 | C1-S2-C3-N4 -62°; S2-C3-N4-C5 -65°; C3-N4-C5-O6 -17°; N4-C5-O7-H21 178°; C9-C10-C12-O13 176° | 1.37 |
| 5 | C1-S2-C3-N4 71°; S2-C3-N4-C5 170°; C3-N4-C5-O6 5°; N4-C5-O7-H21 -180°; C9-C10-C12-O13 53°; hydrogen bond O13-H···O6 1.94 Å | 1.80 |

CS[C@]1(NC(=O)c2cc[nH]c2)CNCSC[C@H]1CN:

| conformer | shape | ΔE (kcal/mol) |
| --- | --- | --- |
| 1 | C1-S2-C3-N4 51°; S2-C3-N4-C5 -96°; C3-N4-C5-O6 -1°; N4-C5-C7-C8 -1°; C16-C17-C18-N19 74°; hydrogen bond N4-H···N19 2.18 Å; hydrogen bond N13-H···O6 2.16 Å | 0.00 |
| 2 | C1-S2-C3-N4 -12°; S2-C3-N4-C5 -66°; C3-N4-C5-O6 -5°; N4-C5-C7-C8 0°; C16-C17-C18-N19 55°; hydrogen bond N4-H···N19 1.96 Å | 1.15 |
| 3 | C1-S2-C3-N4 47°; S2-C3-N4-C5 -94°; C3-N4-C5-O6 0°; N4-C5-C7-C8 9°; C16-C17-C18-N19 -73° | 3.34 |
| 4 | C1-S2-C3-N4 39°; S2-C3-N4-C5 50°; C3-N4-C5-O6 -9°; N4-C5-C7-C8 -9°; C16-C17-C18-N19 53°; hydrogen bond N4-H···N13 2.16 Å; hydrogen bond N19-H···O6 2.00 Å | 5.55 |
| 5 | C1-S2-C3-N4 62°; S2-C3-N4-C5 172°; C3-N4-C5-O6 14°; N4-C5-C7-C8 -175°; C16-C17-C18-N19 -70°; hydrogen bond N13-H···O6 1.91 Å | 5.78 |

CS[C@]1(NC(=O)c2cnn[nH]2)[C@@H](/C=C/CO)CCC[C@H]1C:

| conformer | shape | ΔE (kcal/mol) |
| --- | --- | --- |
| 1 | C1-S2-C3-N4 -55°; S2-C3-N4-C5 -63°; C3-N4-C5-O6 -5°; N4-C5-C7-C8 5°; C3-C12-C13-C14 -110°; S2 on C3 axial; N4 on C3 equatorial; C13 on C12 axial; C21 on C20 axial | 0.00 |
| 2 | C1-S2-C3-N4 -68°; S2-C3-N4-C5 -176°; C3-N4-C5-O6 -12°; N4-C5-C7-C8 0°; C3-C12-C13-C14 -106° | 1.64 |
| 3 | C1-S2-C3-N4 -30°; S2-C3-N4-C5 -58°; C3-N4-C5-O6 -167°; N4-C5-C7-C8 10°; C3-C12-C13-C14 -108°; S2 on C3 equatorial; N4 on C3 axial; C13 on C12 equatorial; C21 on C20 equatorial; hydrogen bond O16-H···N9 2.16 Å | 2.00 |
| 4 | C1-S2-C3-N4 -54°; S2-C3-N4-C5 78°; C3-N4-C5-O6 11°; N4-C5-C7-C8 1°; C3-C12-C13-C14 -93° | 2.10 |
| 5 | C1-S2-C3-N4 -66°; S2-C3-N4-C5 -63°; C3-N4-C5-O6 6°; N4-C5-C7-C8 -49°; C3-C12-C13-C14 -117°; hydrogen bond N11-H···O16 1.96 Å | 2.48 |